**Geometry, computed (isolated molecules, Å, at the energy minimum)**

N#C[C@@H]1CC[C@@](NS(=O)(=O)c2nnns2)(C(=O)O)[C@@H]2CCOC[C@H]12, C12H15N5O5S2:

Rotational constants (GHz): 0.327, 0.188, 0.145

39
C12H15N5O5S2
N -1.72 0.19 3.64
C -2.02 0.11 2.53
C -2.43 -0.14 1.14
C -2.19 -1.62 0.83
C -0.70 -1.93 0.71
C -0.06 -1.11 -0.41
N 1.37 -1.46 -0.43
S 2.38 -1.21 -1.66
O 3.37 -2.22 -1.60
O 1.64 -0.90 -2.83
C 3.24 0.28 -1.24
N 2.75 1.48 -1.41
N 3.62 2.42 -0.98
N 4.73 1.98 -0.51
S 4.79 0.31 -0.56
C -0.71 -1.56 -1.73
O -1.43 -0.89 -2.42
O -0.45 -2.85 -1.98
C -0.27 0.40 -0.17
C 0.58 0.94 0.98
C 0.30 2.42 1.16
O -1.07 2.66 1.42
C -1.88 2.24 0.35
C -1.75 0.74 0.07
H -3.50 0.07 1.10
H -2.63 -2.24 1.61
H -2.70 -1.86 -0.10
H -0.55 -2.99 0.51
H -0.20 -1.69 1.65
H 1.65 -2.27 0.12
H -0.85 -3.06 -2.83
H 0.03 0.92 -1.09
H 1.64 0.81 0.77
H 0.37 0.43 1.91
H 0.61 2.98 0.26
H 0.84 2.82 2.02
H -1.60 2.78 -0.57
H -2.90 2.49 0.60
H -2.30 0.54 -0.85

N#C[C@@H]1CC[C@@H](OC(=O)n2cncn2)N1, C8H9N5O2:

Rotational constants (GHz): 2.017, 0.281, 0.262

24
C8H9N5O2
N 2.56 -3.68 -1.99
C 2.17 -2.59 -1.90
C 1.65 -1.22 -1.74
C 2.48 -0.43 -0.73
C 1.89 -0.91 0.60
C 0.41 -1.04 0.28
O -0.22 0.22 0.69
C -1.52 0.22 0.54
O -2.22 -0.68 0.16
N -2.08 1.47 0.88
C -3.39 1.80 0.81
N -3.57 3.04 1.19
C -2.29 3.45 1.49
N -1.36 2.54 1.31
N 0.32 -1.19 -1.14
H 1.64 -0.75 -2.72
H 3.55 -0.62 -0.82
H 2.29 0.63 -0.87
H 2.06 -0.23 1.43
H 2.28 -1.89 0.85
H -0.10 -1.83 0.83
H -4.14 1.10 0.49
H -2.06 4.44 1.84
H -0.35 -1.86 -1.47